# Conformers (calculated, isolated molecules, atoms numbered as in the SMILES, hydrogens last, ±0.1 kcal/mol)

## OC[C@@H]1O[C@H]1OC(F)(F)F

| conformer | shape | ΔE (kcal/mol) |
| --- | --- | --- |
| 1 | H11-O1-C2-C3 -57°; O1-C2-C3-O4 42°; O4-C5-O6-C7 -96°; C5-O6-C7-F8 56° | 0.00 |
| 2 | H11-O1-C2-C3 60°; O1-C2-C3-O4 -74°; O4-C5-O6-C7 -92°; C5-O6-C7-F8 -62° | 1.27 |
| 3 | H11-O1-C2-C3 -58°; O1-C2-C3-O4 42°; O4-C5-O6-C7 167°; C5-O6-C7-F8 -179° | 1.33 |
| 4 | H11-O1-C2-C3 60°; O1-C2-C3-O4 -73°; O4-C5-O6-C7 170°; C5-O6-C7-F8 61° | 2.41 |
| 5 | H11-O1-C2-C3 -67°; O1-C2-C3-O4 169°; O4-C5-O6-C7 -93°; C5-O6-C7-F8 178° | 2.62 |

## OCC[C@@H]1O[C@@H]1CCO

| conformer | shape | ΔE (kcal/mol) |
| --- | --- | --- |
| 1 | H10-O1-C2-C3 -37°; O1-C2-C3-C4 -51°; C2-C3-C4-O5 -176°; O5-C6-C7-C8 -167°; C6-C7-C8-O9 75°; hydrogen bond O1-H···O9 1.89 Å | 0.00 |
| 2 | H10-O1-C2-C3 -49°; O1-C2-C3-C4 72°; C2-C3-C4-O5 -57°; O5-C6-C7-C8 76°; C6-C7-C8-O9 178°; hydrogen bond O1-H···O5 2.05 Å | 1.54 |
| 3 | H10-O1-C2-C3 64°; O1-C2-C3-C4 -66°; C2-C3-C4-O5 165°; O5-C6-C7-C8 59°; C6-C7-C8-O9 -72°; hydrogen bond O9-H···O5 2.06 Å | 1.54 |
| 4 | H10-O1-C2-C3 -179°; O1-C2-C3-C4 -60°; C2-C3-C4-O5 -178°; O5-C6-C7-C8 -140°; C6-C7-C8-O9 -39°; hydrogen bond O9-H···O1 2.08 Å | 1.80 |
| 5 | H10-O1-C2-C3 -78°; O1-C2-C3-C4 61°; C2-C3-C4-O5 154°; O5-C6-C7-C8 59°; C6-C7-C8-O9 -72°; hydrogen bond O9-H···O5 2.06 Å | 2.30 |

## OCC[C@@H]1O[C@H]1CCO

| conformer | shape | ΔE (kcal/mol) |
| --- | --- | --- |
| 1 | H10-O1-C2-C3 -172°; O1-C2-C3-C4 -60°; C2-C3-C4-O5 166°; O5-C6-C7-C8 163°; C6-C7-C8-O9 -63°; hydrogen bond O9-H···O1 1.95 Å | 0.00 |
| 2 | H10-O1-C2-C3 -80°; O1-C2-C3-C4 53°; C2-C3-C4-O5 141°; O5-C6-C7-C8 156°; C6-C7-C8-O9 -64°; hydrogen bond O1-H···O9 1.98 Å | 2.02 |
| 3 | H10-O1-C2-C3 -41°; O1-C2-C3-C4 70°; C2-C3-C4-O5 -64°; O5-C6-C7-C8 -75°; C6-C7-C8-O9 -64°; hydrogen bond O1-H···O5 2.05 Å | 2.24 |
| 4 | H10-O1-C2-C3 179°; O1-C2-C3-C4 60°; C2-C3-C4-O5 158°; O5-C6-C7-C8 35°; C6-C7-C8-O9 -67°; hydrogen bond O9-H···O5 2.00 Å | 2.78 |
| 5 | H10-O1-C2-C3 -42°; O1-C2-C3-C4 70°; C2-C3-C4-O5 -65°; O5-C6-C7-C8 -75°; C6-C7-C8-O9 -179°; hydrogen bond O1-H···O5 2.07 Å | 3.31 |

## OCC[C@@H]1O[C@@H]1Cc1ccccc1

| conformer | shape | ΔE (kcal/mol) |
| --- | --- | --- |
| 1 | H14-O1-C2-C3 -48°; O1-C2-C3-C4 73°; C2-C3-C4-O5 -57°; O5-C6-C7-C8 -165°; C6-C7-C8-C9 95°; hydrogen bond O1-H···O5 2.05 Å | 0.00 |
| 2 | H14-O1-C2-C3 -47°; O1-C2-C3-C4 71°; C2-C3-C4-O5 -59°; O5-C6-C7-C8 81°; C6-C7-C8-C9 112°; hydrogen bond O1-H···O5 2.06 Å | 0.23 |
| 3 | H14-O1-C2-C3 -54°; O1-C2-C3-C4 -53°; C2-C3-C4-O5 -178°; O5-C6-C7-C8 -148°; C6-C7-C8-C9 121° | 1.06 |
| 4 | H14-O1-C2-C3 179°; O1-C2-C3-C4 -64°; C2-C3-C4-O5 167°; O5-C6-C7-C8 81°; C6-C7-C8-C9 -66° | 1.51 |

## OCC[C@@H]1O[C@H]1Cc1ccccc1

| conformer | shape | ΔE (kcal/mol) |
| --- | --- | --- |
| 1 | H14-O1-C2-C3 52°; O1-C2-C3-C4 -68°; C2-C3-C4-O5 36°; O5-C6-C7-C8 163°; C6-C7-C8-C9 85°; hydrogen bond O1-H···O5 2.01 Å | 0.00 |
| 2 | H14-O1-C2-C3 72°; O1-C2-C3-C4 -66°; C2-C3-C4-O5 160°; O5-C6-C7-C8 156°; C6-C7-C8-C9 83° | 0.09 |
| 3 | H14-O1-C2-C3 -177°; O1-C2-C3-C4 62°; C2-C3-C4-O5 155°; O5-C6-C7-C8 162°; C6-C7-C8-C9 98° | 1.11 |
| 4 | H14-O1-C2-C3 -85°; O1-C2-C3-C4 56°; C2-C3-C4-O5 143°; O5-C6-C7-C8 149°; C6-C7-C8-C9 81° | 1.15 |
| 5 | H14-O1-C2-C3 70°; O1-C2-C3-C4 58°; C2-C3-C4-O5 156°; O5-C6-C7-C8 163°; C6-C7-C8-C9 114° | 1.24 |

## OCC[C@@H]1O[C@H]1F

| conformer | shape | ΔE (kcal/mol) |
| --- | --- | --- |
| 1 | H8-O1-C2-C3 -48°; O1-C2-C3-C4 72°; C2-C3-C4-O5 -62°; hydrogen bond O1-H···O5 2.12 Å | 0.00 |
| 2 | H8-O1-C2-C3 172°; O1-C2-C3-C4 -64°; C2-C3-C4-O5 -73° | 0.23 |
| 3 | H8-O1-C2-C3 177°; O1-C2-C3-C4 70°; C2-C3-C4-O5 42° | 0.33 |
| 4 | H8-O1-C2-C3 67°; O1-C2-C3-C4 68°; C2-C3-C4-O5 48° | 0.65 |
| 5 | H8-O1-C2-C3 -176°; O1-C2-C3-C4 -179°; C2-C3-C4-O5 -73° | 0.97 |